**Calculated tautomers (isolated molecules, 298.15 K, from a machine-learned potential, ±0.03 eV)**

| tautomer A | tautomer B | ΔH (A to B) (eV) | ΔG (A to B) (eV) |
| --- | --- | --- | --- |
| NCc1ccc(C(N)=O)c(C(N)=O)c1 | N=C(O)c1ccc(CN)cc1C(N)=O | 0.618 | 0.617 |
| NCc1ccc(C(N)=O)c(C(N)=O)c1 | N=C(O)c1cc(CN)ccc1C(N)=O | 0.540 | 0.558 |
| NCc1ccc(C(N)=O)c(C(N)=O)c1 | N=C(O)c1ccc(CN)cc1C(=N)O | 1.139 | 1.154 |
| C=NOC(=O)CC | C=NOC(O)=CC | 0.933 | 0.920 |